## Electron affinities of radicals (calculated, isolated molecules, 298.15 K, ±0.6 kcal/mol)

radical: anion; electron affinity (kcal/mol)
- [CH2]S(=O)(=O)c1ccc(-c2ccccc2)nn1: [CH2-]S(=O)(=O)c1ccc(-c2ccccc2)nn1; 60.4